Enthalpies of homolysis, computed (isolated molecules, 298.15 K, from a machine-learned potential, ±0.02 eV):

O=CC(O)C(=O)OCC(=O)O

bond: radicals formed | enthalpy of homolysis (eV)
C-C: formyl radical ([CH]=O) + O=C(O)COC(=O)[CH]O | 2.853
C-O: O=C[CH]C(=O)OCC(=O)O + hydroxyl radical ([OH]) | 3.689
C-C: O=C[CH]O + O=[C]OCC(=O)O | 3.096
C-O: O=[C]C(O)C=O + [O]CC(=O)O | 4.344
C-O: [O]C(=O)C(O)C=O + [CH2]C(=O)O | 3.660
C-C: [CH2]OC(=O)C(O)C=O + O=[C]O | 3.909
C-O: O=[C]COC(=O)C(O)C=O + hydroxyl radical ([OH]) | 4.736
C-H: O=[C]C(O)C(=O)OCC(=O)O + hydrogen atom ([H]) | 3.944
C-H: O=C[C](O)C(=O)OCC(=O)O + hydrogen atom ([H]) | 3.298
O-H: [O]C(C=O)C(=O)OCC(=O)O + hydrogen atom ([H]) | 4.748
C-H: O=CC(O)C(=O)O[CH]C(=O)O + hydrogen atom ([H]) | 4.137
O-H: [O]C(=O)COC(=O)C(O)C=O + hydrogen atom ([H]) | 4.845

O=CC(O)C(=O)OCC(F)(F)F

C-C: formyl radical ([CH]=O) + O=C([CH]O)OCC(F)(F)F | 2.825
C-O: O=C[CH]C(=O)OCC(F)(F)F + hydroxyl radical ([OH]) | 3.681
C-C: O=C[CH]O + O=[C]OCC(F)(F)F | 3.061
C-O: O=[C]C(O)C=O + [O]CC(F)(F)F | 4.265
C-O: [O]C(=O)C(O)C=O + [CH2]C(F)(F)F | 3.846
C-C: [CH2]OC(=O)C(O)C=O + F[C](F)F | 4.164
C-F: O=CC(O)C(=O)OC[C](F)F + fluorine atom ([F]) | 5.527
C-H: O=[C]C(O)C(=O)OCC(F)(F)F + hydrogen atom ([H]) | 3.946
C-H: O=C[C](O)C(=O)OCC(F)(F)F + hydrogen atom ([H]) | 3.291
O-H: [O]C(C=O)C(=O)OCC(F)(F)F + hydrogen atom ([H]) | 4.770
C-H: O=CC(O)C(=O)O[CH]C(F)(F)F + hydrogen atom ([H]) | 4.361

O=CC(O)C(=O)OCC1CC1

C-C: formyl radical ([CH]=O) + O=C([CH]O)OCC1CC1 | 2.867
C-O: O=C[CH]C(=O)OCC1CC1 + hydroxyl radical ([OH]) | 3.696
C-C: O=C[CH]O + O=[C]OCC1CC1 | 3.031
C-O: O=[C]C(O)C=O + [O]CC1CC1 | 4.326
C-O: [O]C(=O)C(O)C=O + [CH2]C1CC1 | 3.875
C-C: [CH2]OC(=O)C(O)C=O + [CH]1CC1 | 4.336
C-H: O=[C]C(O)C(=O)OCC1CC1 + hydrogen atom ([H]) | 3.910
C-H: O=C[C](O)C(=O)OCC1CC1 + hydrogen atom ([H]) | 3.300
O-H: [O]C(C=O)C(=O)OCC1CC1 + hydrogen atom ([H]) | 4.774
C-H: O=CC(O)C(=O)O[CH]C1CC1 + hydrogen atom ([H]) | 4.191
C-H: O=CC(O)C(=O)OC[C]1CC1 + hydrogen atom ([H]) | 4.688
C-H: O=CC(O)C(=O)OCC1[CH]C1 + hydrogen atom ([H]) | 4.744

O=CC(O)C(=O)OCCO

C-C: formyl radical ([CH]=O) + O=C([CH]O)OCCO | 2.925
C-O: O=C[CH]C(=O)OCCO + hydroxyl radical ([OH]) | 3.797
C-C: O=C[CH]O + O=[C]OCCO | 3.116
C-O: O=[C]C(O)C=O + [O]CCO | 4.388
C-O: [O]C(=O)C(O)C=O + [CH2]CO | 4.078
C-C: [CH2]OC(=O)C(O)C=O + [CH2]O | 3.892
C-O: [CH2]COC(=O)C(O)C=O + hydroxyl radical ([OH]) | 4.223
C-H: O=[C]C(O)C(=O)OCCO + hydrogen atom ([H]) | 3.965
C-H: O=C[C](O)C(=O)OCCO + hydrogen atom ([H]) | 3.383
O-H: [O]C(C=O)C(=O)OCCO + hydrogen atom ([H]) | 4.787
C-H: O=CC(O)C(=O)O[CH]CO + hydrogen atom ([H]) | 4.406
C-H: O=CC(O)C(=O)OC[CH]O + hydrogen atom ([H]) | 4.048
O-H: [O]CCOC(=O)C(O)C=O + hydrogen atom ([H]) | 4.714

O=CC(O)C(=O)OCCl

C-C: formyl radical ([CH]=O) + O=C([CH]O)OCCl | 2.821
C-O: O=C[CH]C(=O)OCCl + hydroxyl radical ([OH]) | 3.777
C-C: O=C[CH]O + O=[C]OCCl | 3.039
C-O: O=[C]C(O)C=O + [O]CCl | 4.128
C-O: [O]C(=O)C(O)C=O + [CH2]Cl | 3.785
C-Cl: [CH2]OC(=O)C(O)C=O + chlorine atom ([Cl]) | 3.570
C-H: O=[C]C(O)C(=O)OCCl + hydrogen atom ([H]) | 3.943
C-H: O=C[C](O)C(=O)OCCl + hydrogen atom ([H]) | 3.288
O-H: [O]C(C=O)C(=O)OCCl + hydrogen atom ([H]) | 4.769
C-H: O=CC(O)C(=O)O[CH]Cl + hydrogen atom ([H]) | 4.297

O=CC(O)C(=O)OCF

C-C: formyl radical ([CH]=O) + O=C([CH]O)OCF | 2.815
C-O: O=C[CH]C(=O)OCF + hydroxyl radical ([OH]) | 3.680
C-C: O=C[CH]O + O=[C]OCF | 3.004
C-O: O=[C]C(O)C=O + [O]CF | 4.043
C-O: [O]C(=O)C(O)C=O + [CH2]F | 4.116
C-F: [CH2]OC(=O)C(O)C=O + fluorine atom ([F]) | 4.977
C-H: O=[C]C(O)C(=O)OCF + hydrogen atom ([H]) | 3.936
C-H: O=C[C](O)C(=O)OCF + hydrogen atom ([H]) | 3.284
O-H: [O]C(C=O)C(=O)OCF + hydrogen atom ([H]) | 4.758
C-H: O=CC(O)C(=O)O[CH]F + hydrogen atom ([H]) | 4.431

O=CC(O)C(=O)OC[N+](=O)[O-]

C-C: formyl radical ([CH]=O) + O=C([CH]O)OC[N+](=O)[O-] | 2.839
C-O: O=C[CH]C(=O)OC[N+](=O)[O-] + hydroxyl radical ([OH]) | 3.713
C-C: O=C[CH]O + O=[C]OC[N+](=O)[O-] | 3.161
C-O: O=[C]C(O)C=O + [O]C[N+](=O)[O-] | 4.243
C-O: [O]C(=O)C(O)C=O + [CH2][N+](=O)[O-] | 3.846
C-H: O=[C]C(O)C(=O)OC[N+](=O)[O-] + hydrogen atom ([H]) | 3.987
C-H: O=C[C](O)C(=O)OC[N+](=O)[O-] + hydrogen atom ([H]) | 3.316
O-H: [O]C(C=O)C(=O)OC[N+](=O)[O-] + hydrogen atom ([H]) | 4.793
C-H: O=CC(O)C(=O)O[CH][N+](=O)[O-] + hydrogen atom ([H]) | 4.345
C-N: [CH2]OC(=O)C(O)C=O + O=[N+][O-] | 2.548

O=CCOC(=O)C(O)C(=O)O

C-C: formyl radical ([CH]=O) + [CH2]OC(=O)C(O)C(=O)O | 3.520
C-O: [CH2]C=O + [O]C(=O)C(O)C(=O)O | 3.561
C-O: [O]CC=O + O=[C]C(O)C(=O)O | 4.336
C-C: O=[C]OCC=O + O=C(O)[CH]O | 3.272
C-O: O=CCOC(=O)[CH]C(=O)O + hydroxyl radical ([OH]) | 3.740
C-C: O=CCOC(=O)[CH]O + O=[C]O | 3.179
C-O: O=[C]C(O)C(=O)OCC=O + hydroxyl radical ([OH]) | 4.733
C-H: O=[C]COC(=O)C(O)C(=O)O + hydrogen atom ([H]) | 3.884
C-H: O=C[CH]OC(=O)C(O)C(=O)O + hydrogen atom ([H]) | 3.916
C-H: O=CCOC(=O)[C](O)C(=O)O + hydrogen atom ([H]) | 3.347
O-H: [O]C(C(=O)O)C(=O)OCC=O + hydrogen atom ([H]) | 4.837
O-H: [O]C(=O)C(O)C(=O)OCC=O + hydrogen atom ([H]) | 4.823